Geometry (calculated, isolated molecules, Å, at the energy minimum)

21
C8H7FN2O3
C -1.5679 0.0949 -1.2501
H 0.5007 -0.9806 1.8377
F 2.7780 -0.6351 1.9632
O -3.8969 -2.0262 0.3799
H 2.8976 -1.1718 0.0356
H -1.8108 -1.8478 1.5231
C 0.4670 0.2119 0.0498
N -3.4495 -1.2899 -0.4864
C 1.8547 0.6969 0.2324
H 1.7414 3.6298 -0.2878
H -2.1642 0.3704 -2.1051
C -0.2873 0.5919 -1.0648
C 2.9370 -0.2615 0.6323
H 0.1295 1.2759 -1.7866
C -0.0787 -0.6796 0.9783
C -2.0869 -0.7719 -0.3013
O 1.2731 2.7915 -0.2762
C -1.3667 -1.1700 0.8118
O -4.0504 -0.9517 -1.4953
N 2.2771 1.8990 0.0792
H 3.9033 0.2242 0.5301

Structure: O=[N+]([O-])c1ccc(/C(CF)=N\O)cc1